Calculated isomers (isolated molecules, 298.15 K)

C11H13FN6O3S2 (±1.4 kJ/mol):

| isomer | enthalpy above the lowest of these (kJ/mol) |
| --- | --- |
| C[C@H](N/C(=N/c1nccc(S)n1)c1ncon1)[C@H](F)S(C)(=O)=O | 0.0 |
| C[C@H](N/C(=N/c1nccc(S)n1)c1ncon1)[C@@H](F)S(C)(=O)=O | 2.5 |
| C[C@H](N/C(=N\c1nccc(S)n1)c1ncon1)[C@H](F)S(C)(=O)=O | 4.2 |
| C[C@H](N/C(=N\c1nccc(S)n1)c1ncon1)[C@@H](F)S(C)(=O)=O | 13.3 |

C5H7NO2 (±1.5 kJ/mol):

| isomer | enthalpy above the lowest of these (kJ/mol) |
| --- | --- |
| CC(=O)OCCC#N | 0.0 |
| COC(=O)[C@H](C)C#N | 20.7 |
| C=CC(=N)CC(=O)O | 31.2 |
| C=C(O)/C=C\C(N)=O | 32.3 |
| N=C/C=C\CC(=O)O | 39.4 |
| CC(=O)NC(C)=C=O | 66.4 |
| C=CC(O)(O)CC#N | 73.9 |
| CO[C@H](C=O)CC#N | 123.3 |
| N[C@H](C=O)/C=C/C=O | 126.0 |
| CC(=O)/N=C/[C@H]1CO1 | 165.5 |
| COc1cc(C)on1 | 170.5 |
| COC(=O)CC#CN | 175.3 |

C8H6OS (±0.8 kJ/mol):

| isomer | enthalpy above the lowest of these (kJ/mol) |
| --- | --- |
| C#C[C@H]1O[C@@H]1c1cccs1 | 0.0 |
| C#C[C@H]1O[C@H]1c1cccs1 | 3.0 |

C19H25NO (±1.3 kJ/mol):

| isomer | enthalpy above the lowest of these (kJ/mol) |
| --- | --- |
| CN(CCCc1ccc2ccccc2c1)[C@H]1CC[C@@H](O)C1 | 0.0 |
| CN(CCCc1ccc2ccccc2c1)[C@H]1CC[C@H](O)C1 | 0.9 |

C9H15NO3 (±1 kJ/mol):

| isomer | enthalpy above the lowest of these (kJ/mol) |
| --- | --- |
| NC(=O)[C@@H]1CC[C@@H](CC(=O)O)CC1 | 0.0 |
| NC(=O)[C@@H]1CC[C@H](CC(=O)O)CC1 | 4.1 |

C10H18O (±2 kJ/mol):

| isomer | enthalpy above the lowest of these (kJ/mol) |
| --- | --- |
| O[C@H]1CC[C@@H]2CCCC[C@H]2C1 | 0.0 |
| CC(C)[C@H]1CCC(=O)[C@@H](C)C1 | 19.4 |
| C[C@H]1CC[C@@H]2CCOC[C@H]2C1 | 38.3 |
| OCC[C@H]1C[C@@H]2CCC[C@H]1C2 | 50.8 |
| C=CC[C@@H]1CC[C@@H](CO)CC1 | 100.1 |
| C=C(C)C[C@H](CO)C1CCC1 | 186.4 |

C10H11BrO (±0.9 kJ/mol):

| isomer | enthalpy above the lowest of these (kJ/mol) |
| --- | --- |
| COc1ccc(/C=C/CBr)cc1 | 0.0 |
| COc1ccc(/C=C\CBr)cc1 | 5.1 |

C6H9NO3 (±0.8 kJ/mol):

| isomer | enthalpy above the lowest of these (kJ/mol) |
| --- | --- |
| C/C(=C/CC(=O)O)C(N)=O | 0.0 |
| C/C(=C\CC(=O)O)C(N)=O | 7.3 |